Bonds broken and formed (calculated, gas phase, 298.15 K, bond dissociation enthalpies in kJ/mol, machine-learned potential, ±2 kJ/mol)

CC(=O)CC(=O)C=[N+]=[N-] + hydrogen chloride (Cl) → CC(=O)C(Cl)C(=O)C=[N+]=[N-] + hydrogen ([H][H])
Broken: C-H in CC(=O)CC(=O)C=[N+]=[N-] 381.3, Cl-H in hydrogen chloride (Cl) 431.1
Formed: C-Cl in CC(=O)C(Cl)C(=O)C=[N+]=[N-] 293.9, H-H in hydrogen ([H][H]) 435.4
ΔH = 812.4 - 729.3 = 83.1 kJ/mol

CC(=O)CCC(=O)C=[N+]=[N-] + chloromethane (CCl) → CC(=O)C=[N+]=[N-] + CC(=O)CCCl
Broken: C-C in CC(=O)CCC(=O)C=[N+]=[N-] 357.7, C-Cl in chloromethane (CCl) 349.7
Formed: C-C in CC(=O)C=[N+]=[N-] 348.6, C-Cl in CC(=O)CCCl 353.3
ΔH = 707.4 - 701.9 = 5.5 kJ/mol

CC(=O)OCC(=O)C=[N+]=[N-] + chlorine (ClCl) → [N-]=[N+]=CCl + CC(=O)OCC(=O)Cl
Broken: C-C in CC(=O)OCC(=O)C=[N+]=[N-] 366.7, Cl-Cl in chlorine (ClCl) 242.0
Formed: C-Cl in [N-]=[N+]=CCl 306.9, C-Cl in CC(=O)OCC(=O)Cl 352.3
ΔH = 608.7 - 659.2 = -50.5 kJ/mol

CCC(=O)C=[N+]=[N-] + ammonia (N) → [N-]=[N+]=CN + propanal (CCC=O)
Broken: C-C in CCC(=O)C=[N+]=[N-] 371.2, N-H in ammonia (N) 448.6
Formed: C-N in [N-]=[N+]=CN 337.4, C-H in propanal (CCC=O) 373.7
ΔH = 819.8 - 711.1 = 108.7 kJ/mol

COCC(=O)C=[N+]=[N-] + hydrogen fluoride (F) → fluoromethane (CF) + [N-]=[N+]=CC(=O)CO
Broken: C-O in COCC(=O)C=[N+]=[N-] 348.8, F-H in hydrogen fluoride (F) 570.3
Formed: C-F in fluoromethane (CF) 461.5, O-H in [N-]=[N+]=CC(=O)CO 450.9
ΔH = 919.1 - 912.4 = 6.7 kJ/mol